Computed reaction energies (isolated molecules, 298.15 K, ±0.6 kcal/mol):

| reaction | reaction enthalpy (kcal/mol) | ΔG (kcal/mol) | log10 K |
| --- | --- | --- | --- |
| CS(=O)(=O)CC=CCN + Br = CS(=O)(=O)CC(Br)CCN | -15.3 | -3.8 | 2.8 |
| CS(=O)(=O)CC=CCN + Br = CS(=O)(=O)CCC(Br)CN | -18.1 | -6.3 | 4.6 |
| CS(=O)(=O)CC=CCO + ClCl = O=S(=O)(CCl)CC=CCO + Cl | -22.0 | -22.5 | 16.5 |
| CS(=O)(=O)CC=CCO + O = CS(=O)(=O)CCC(O)CO | -11.5 | -0.3 | 0.2 |